## Electron affinities of radicals (calculated, isolated molecules, 298.15 K, from a machine-learned potential, ±0.5 kcal/mol)

| radical | anion | electron affinity (kcal/mol) |
| --- | --- | --- |
| [C]#CCC(C=C)OC(C)=N | [C-]#CCC(C=C)OC(C)=N | 72.8 |
| C=C[C](C#N)OC(C)=N | C=C[C-](C#N)OC(C)=N | 44.7 |